## Computed tautomeric equilibria (isolated molecules, 298.15 K, ±1.9 kJ/mol)

tautomer A: tautomer B | ΔH (A to B) (kJ/mol) | ΔG (A to B) (kJ/mol)
- OCC=C(O)OCC(F)(F)F: O=C(CCO)OCC(F)(F)F | -109 | -109
- N=C(CO)C(O)OC=CO: NC(CO)C(=O)OCC=O | -106 | -106
- NC(=CO)C(O)OCC=O: NC(CO)C(=O)OCC=O | -85 | -86
- NC(C=O)C(O)OC=CO: NC(CO)C(=O)OCC=O | -81 | -82
- NC(=CO)C(O)OC=CO: NC(CO)C(=O)OCC=O | -109 | -111
- C#CC(N)=C(O)OCC: C#CC(N)C(=O)OCC | -77 | -77
- C#CC(=N)C(O)OCC: C#CC(N)C(=O)OCC | -71 | -71
- OC1=C(C(F)F)C(c2ccc(Cl)cc2)CO1: O=C1OCC(c2ccc(Cl)cc2)C1C(F)F | -86 | -85
- C=C(O)c1nc(N(C)C)cs1: CC(=O)c1nc(N(C)C)cs1 | -40 | -44
- COC(=O)c1cc(Cc2ccccc2)[nH]n1: COC(=O)c1cc(Cc2ccccc2)n[nH]1 | -9 | -8
- COC(=O)C1C=C(Cc2ccccc2)N=N1: COC(=O)c1cc(Cc2ccccc2)n[nH]1 | -130 | -129
- COC(O)=C1C=C(Cc2ccccc2)N=N1: COC(=O)c1cc(Cc2ccccc2)n[nH]1 | -134 | -134
- C#CCC=NCC(=N)O: C#CCC=NCC(N)=O | -52 | -53
- C#CCC=NC=C(N)O: C#CCC=NCC(N)=O | -65 | -67
- CC(C)c1cc(N(C)C)[nH]n1: CC(C)c1cc(N(C)C)n[nH]1 | -7 | -7